**Electron affinities of radicals (calculated, isolated molecules, 298.15 K, from a machine-learned potential, ±0.6 kcal/mol)**

radical: anion | electron affinity (kcal/mol)
- O=S(=O)([N]CF)c1cccc(S)c1: O=S(=O)([N-]CF)c1cccc(S)c1 | 86.1
- O=S(=O)(NCF)c1cccc([S])c1: O=S(=O)(NCF)c1cccc([S-])c1 | 66.1